**Bonds broken and formed (calculated, isolated molecules, 298.15 K, bond dissociation enthalpies in kJ/mol, machine-learned potential, ±2 kJ/mol)**

CC(=O)OCC(=O)c1cccc(C(C)(C)C)c1 + O → CC(C)(C)c1cccc(O)c1 + CC(=O)OCC=O; broken C-C in CC(=O)OCC(=O)c1cccc(C(C)(C)C)c1 413.6, O-H in O 496.4; formed C-O in CC(C)(C)c1cccc(O)c1 465.3, C-H in CC(=O)OCC=O 374.7; ΔH 910.0 - 840.0 = 70.0 kJ/mol

COC(=O)CN(C)C=CS + C → CN(C)C=CS + COC(C)=O; broken N-C in COC(=O)CN(C)C=CS 238.5, C-H in C 438.0; formed N-C in CN(C)C=CS 254.7, C-H in COC(C)=O 412.1; ΔH 676.5 - 666.8 = 9.7 kJ/mol

CC(=O)NCC(=O)NC[N+](=O)[O-] + OO → O=[N+]([O-])CNO + CC(=O)NCC(=O)O; broken N-C in CC(=O)NCC(=O)NC[N+](=O)[O-] 423.2, O-O in OO 209.5; formed N-O in O=[N+]([O-])CNO 266.7, C-O in CC(=O)NCC(=O)O 463.0; ΔH 632.7 - 729.7 = -97.0 kJ/mol

CC(=O)CC(=N)CC(F)F + CCl → CN=C(CC(C)=O)CC(F)F + Cl; broken N-H in CC(=O)CC(=N)CC(F)F 381.9, C-Cl in CCl 349.7; formed N-C in CN=C(CC(C)=O)CC(F)F 309.0, H-Cl in Cl 431.1; ΔH 731.6 - 740.1 = -8.5 kJ/mol

CC(=O)NCC(=O)CCc1ccccc1 + F → Fc1ccccc1 + CCC(=O)CNC(C)=O; broken C-C in CC(=O)NCC(=O)CCc1ccccc1 432.1, F-H in F 570.3; formed C-F in Fc1ccccc1 529.5, C-H in CCC(=O)CNC(C)=O 426.3; ΔH 1002.4 - 955.8 = 46.6 kJ/mol